**Conformers (calculated, isolated molecules, atoms numbered as in the SMILES, hydrogens last, machine-learned potential, ±0.4 kJ/mol)**

**N[C@](O)(Cl)CF**

conformer: shape | energy above the lowest (kJ/mol)
- 1: H7-N1-C2-O3 165°; N1-C2-O3-H9 175°; N1-C2-C5-F6 -174° | 0.00
- 2: H7-N1-C2-O3 -44°; N1-C2-O3-H9 170°; N1-C2-C5-F6 -171° | 3.20
- 3: H7-N1-C2-O3 176°; N1-C2-O3-H9 -170°; N1-C2-C5-F6 -62° | 6.62
- 4: H7-N1-C2-O3 179°; N1-C2-O3-H9 42°; N1-C2-C5-F6 179° | 17.29
- 5: H7-N1-C2-O3 61°; N1-C2-O3-H9 -114°; N1-C2-C5-F6 55° | 20.96

**N[C@](O)(Cl)COc1ccccc1**

- 1: H13-N1-C2-O3 166°; N1-C2-O3-H15 171°; N1-C2-C5-O6 -173°; C2-C5-O6-C7 179°; C5-O6-C7-C8 -4° | 0.00
- 2: H13-N1-C2-O3 74°; N1-C2-O3-H15 167°; N1-C2-C5-O6 -172°; C2-C5-O6-C7 180°; C5-O6-C7-C8 -1° | 2.98
- 3: H13-N1-C2-O3 165°; N1-C2-O3-H15 -38°; N1-C2-C5-O6 -53°; C2-C5-O6-C7 179°; C5-O6-C7-C8 -179° | 3.42
- 4: H13-N1-C2-O3 -168°; N1-C2-O3-H15 26°; N1-C2-C5-O6 55°; C2-C5-O6-C7 177°; C5-O6-C7-C8 3° | 5.00
- 5: H13-N1-C2-O3 165°; N1-C2-O3-H15 -37°; N1-C2-C5-O6 -52°; C2-C5-O6-C7 -106°; C5-O6-C7-C8 23° | 5.08

**N[C@](O)(Cl)C[SiH3]**

- 1: H7-N1-C2-O3 53°; N1-C2-O3-H9 -168°; N1-C2-C5-Si6 -53° | 0.00
- 2: H7-N1-C2-O3 169°; N1-C2-O3-H9 -42°; N1-C2-C5-Si6 65° | 5.55
- 3: H7-N1-C2-O3 -74°; N1-C2-O3-H9 -42°; N1-C2-C5-Si6 -177° | 5.96
- 4: H7-N1-C2-O3 -177°; N1-C2-O3-H9 -60°; N1-C2-C5-Si6 -175° | 6.78
- 5: H7-N1-C2-O3 54°; N1-C2-O3-H9 -176°; N1-C2-C5-Si6 45° | 7.95

**N[C@](O)(Cl)Cc1ccc(F)cc1**

- 1: H13-N1-C2-O3 52°; N1-C2-O3-H15 -179°; N1-C2-C5-C6 -173°; C2-C5-C6-C7 -94° | 0.00
- 2: H13-N1-C2-O3 54°; N1-C2-O3-H15 -166°; N1-C2-C5-C6 52°; C2-C5-C6-C7 -89° | 0.52
- 3: H13-N1-C2-O3 -75°; N1-C2-O3-H15 -39°; N1-C2-C5-C6 -55°; C2-C5-C6-C7 -79° | 4.26
- 4: H13-N1-C2-O3 173°; N1-C2-O3-H15 -45°; N1-C2-C5-C6 53°; C2-C5-C6-C7 -89° | 7.11
- 5: H13-N1-C2-O3 177°; N1-C2-O3-H15 53°; N1-C2-C5-C6 -66°; C2-C5-C6-C7 93° | 9.59

**N[C@](O)(Cl)Cc1ccc([N+](=O)[O-])cc1**

- 1: H15-N1-C2-O3 53°; N1-C2-O3-H17 -165°; N1-C2-C5-C6 53°; C2-C5-C6-C7 91°; C8-C9-N10-O11 180° | 0.00
- 2: H15-N1-C2-O3 52°; N1-C2-O3-H17 -173°; N1-C2-C5-C6 -175°; C2-C5-C6-C7 -96°; C8-C9-N10-O11 177° | 0.08
- 3: H15-N1-C2-O3 165°; N1-C2-O3-H17 -40°; N1-C2-C5-C6 -56°; C2-C5-C6-C7 -80°; C8-C9-N10-O11 1° | 3.67
- 4: H15-N1-C2-O3 171°; N1-C2-O3-H17 -45°; N1-C2-C5-C6 54°; C2-C5-C6-C7 -90°; C8-C9-N10-O11 -180° | 6.25
- 5: H15-N1-C2-O3 168°; N1-C2-O3-H17 -44°; N1-C2-C5-C6 179°; C2-C5-C6-C7 -101°; C8-C9-N10-O11 -1° | 7.07

**N[C@](O)(Cl)Cc1ccccc1**

- 1: H12-N1-C2-O3 174°; N1-C2-O3-H14 179°; N1-C2-C5-C6 -172°; C2-C5-C6-C7 84° | 0.00
- 2: H12-N1-C2-O3 -76°; N1-C2-O3-H14 -38°; N1-C2-C5-C6 -55°; C2-C5-C6-C7 -80° | 4.31
- 3: H12-N1-C2-O3 60°; N1-C2-O3-H14 -71°; N1-C2-C5-C6 51°; C2-C5-C6-C7 -89° | 5.24
- 4: H12-N1-C2-O3 -174°; N1-C2-O3-H14 33°; N1-C2-C5-C6 55°; C2-C5-C6-C7 -90° | 7.08
- 5: H12-N1-C2-O3 176°; N1-C2-O3-H14 57°; N1-C2-C5-C6 -66°; C2-C5-C6-C7 -87° | 9.45